## Reaction thermochemistry, calculated (gas phase, 298.15 K, ±0.7 kcal/mol)

| reaction | heat of reaction (kcal/mol) |
| --- | --- |
| C=CNC(C=C)OC(F)(F)F + C=CC=C (1,3-butadiene) → C=CNC(OC(F)(F)F)C1CC=CCC1 | -41.5 |
| C=CNC(C=C)OC(F)(F)F + [H][H] (hydrogen) → C=CC(NCC)OC(F)(F)F | -27.4 |
| C=CNC(C=C)S(C)(=O)=O + ClCl (chlorine) → C=CNC(Cl)(C=C)S(C)(=O)=O + Cl (hydrogen chloride) | -27.9 |
| C=CNC(C=C)S(C)(=O)=O + ClCl (chlorine) → C=CNC(C=C)S(=O)(=O)CCl + Cl (hydrogen chloride) | -22.8 |
| C=CNC(C=C)S(C)=O + ClCl (chlorine) → C=CNC(Cl)(C=C)S(C)=O + Cl (hydrogen chloride) | -30.2 |
| C=CNC(C=C)S(C)=O + O (water) → C=CNC(CCO)S(C)=O | -11.0 |